Calculated conformers (gas phase, atoms numbered as in the SMILES, hydrogens last, from a machine-learned potential, ±0.1 kcal/mol)

**C#C[C@H]1NC[C@H](S)[C@H](Oc2nnco2)[C@H]1/N=C\C1CCCCC1**

| conformer | shape | energy above the lowest (kcal/mol) |
| --- | --- | --- |
| 1 | C5-C6-S7-H30 -62°; C6-C8-O9-C10 159°; C8-O9-C10-N11 3°; C8-C15-N16-C17 -98°; N16-C17-C18-C19 -89°; C2 on C3 equatorial; S7 on C6 equatorial; O9 on C8 axial; N16 on C15 axial; C17 on C18 equatorial | 0.00 |
| 2 | C5-C6-S7-H30 -61°; C6-C8-O9-C10 159°; C8-O9-C10-N11 3°; C8-C15-N16-C17 -117°; N16-C17-C18-C19 -63°; C2 on C3 equatorial; S7 on C6 equatorial; O9 on C8 axial; N16 on C15 axial; C17 on C18 equatorial | 4.03 |
| 3 | C5-C6-S7-H30 -62°; C6-C8-O9-C10 158°; C8-O9-C10-N11 5°; C8-C15-N16-C17 -126°; N16-C17-C18-C19 -122°; C2 on C3 equatorial; S7 on C6 equatorial; O9 on C8 axial; N16 on C15 axial; C17 on C18 equatorial | 4.98 |
| 4 | C5-C6-S7-H30 89°; C6-C8-O9-C10 160°; C8-O9-C10-N11 2°; C8-C15-N16-C17 -117°; N16-C17-C18-C19 66°; C2 on C3 equatorial; S7 on C6 equatorial; O9 on C8 axial; N16 on C15 axial; C17 on C18 equatorial | 5.47 |
| 5 | C5-C6-S7-H30 86°; C6-C8-O9-C10 173°; C8-O9-C10-N11 141°; C8-C15-N16-C17 -131°; N16-C17-C18-C19 -150°; C2 on C3 equatorial; S7 on C6 equatorial; O9 on C8 axial; N16 on C15 axial; C17 on C18 equatorial | 6.18 |

**C#C[C@H]1NC[C@H](S)[C@@H](Oc2nnco2)[C@H]1/N=C\C1CCCCC1**

| conformer | shape | energy above the lowest (kcal/mol) |
| --- | --- | --- |
| 1 | C5-C6-S7-H30 176°; C6-C8-O9-C10 -165°; C8-O9-C10-N11 -5°; C8-C15-N16-C17 -119°; N16-C17-C18-C19 -120° | 0.00 |
| 2 | C5-C6-S7-H30 74°; C6-C8-O9-C10 -141°; C8-O9-C10-N11 10°; C8-C15-N16-C17 -85°; N16-C17-C18-C19 130°; C2 on C3 axial; S7 on C6 axial; O9 on C8 axial; N16 on C15 equatorial; C17 on C18 equatorial | 0.72 |
| 3 | C5-C6-S7-H30 -175°; C6-C8-O9-C10 -166°; C8-O9-C10-N11 1°; C8-C15-N16-C17 -138°; N16-C17-C18-C19 -146° | 1.13 |
| 4 | C5-C6-S7-H30 171°; C6-C8-O9-C10 -82°; C8-O9-C10-N11 2°; C8-C15-N16-C17 -113°; N16-C17-C18-C19 154°; C2 on C3 axial; S7 on C6 axial; O9 on C8 axial; N16 on C15 equatorial; C17 on C18 equatorial | 1.77 |
| 5 | C5-C6-S7-H30 64°; C6-C8-O9-C10 -167°; C8-O9-C10-N11 -1°; C8-C15-N16-C17 -128°; N16-C17-C18-C19 -130° | 1.95 |

**C#C[C@H]1NC[C@H]1CO**

| conformer | shape | energy above the lowest (kcal/mol) |
| --- | --- | --- |
| 1 | C5-C6-C7-O8 174°; C6-C7-O8-H17 -70° | 0.00 |
| 2 | C5-C6-C7-O8 34°; C6-C7-O8-H17 32°; hydrogen bond O8-H···N4 2.17 Å | 0.26 |
| 3 | C5-C6-C7-O8 178°; C6-C7-O8-H17 -170° | 1.42 |
| 4 | C5-C6-C7-O8 -74°; C6-C7-O8-H17 177° | 1.67 |
| 5 | C5-C6-C7-O8 -67°; C6-C7-O8-H17 -64° | 1.88 |